## Computed conformers of O=C(Nc1nc(Cl)cs1)[C@H]1CCN[C@H]2OCC[C@H]21 (isolated molecules, atoms numbered as in the SMILES, hydrogens last, machine-learned potential, ±0.4 kJ/mol)

conformer	shape	ΔE (kJ/mol)
1	O1-C2-N3-C4 -2°; C2-N3-C4-N5 -178°; O1-C2-C10-C11 -17°; C2 on C10 equatorial; O15 on C14 equatorial; C17 on C18 axial	0.00
2	O1-C2-N3-C4 0°; C2-N3-C4-N5 180°; O1-C2-C10-C11 177°; C2 on C10 equatorial; O15 on C14 equatorial; C17 on C18 axial	1.27
3	O1-C2-N3-C4 4°; C2-N3-C4-N5 176°; O1-C2-C10-C11 132°; hydrogen bond N3-H···N13 1.90 Å	2.44
4	O1-C2-N3-C4 -1°; C2-N3-C4-N5 -178°; O1-C2-C10-C11 -124°; C2 on C10 equatorial; O15 on C14 equatorial; C17 on C18 axial	4.86
5	O1-C2-N3-C4 1°; C2-N3-C4-N5 180°; O1-C2-C10-C11 116°; hydrogen bond N3-H···N13 1.86 Å	6.61